## Calculated bond strengths (isolated molecules, 298.15 K, machine-learned potential, ±1.9 kJ/mol)

### C=CCPCS

bond	radicals formed	bond dissociation enthalpy (kJ/mol)
C-H	[CH]=CCPCS + [H]	467
C-H	C=[C]CPCS + [H]	452
C-C	[CH]=C + [CH2]PCS	408
C-H	C=CCP[CH]S + [H]	381
C-H	C=C[CH]PCS + [H]	363
S-H	C=CCPC[S] + [H]	356
P-H	C=CC[P]CS + [H]	338
C-S	[CH2]PCC=C + [SH]	298
C-P	C=CC[PH] + [CH2]S	282
C-P	[CH2]C=C + [PH]CS	250

### C=CCPc1ccncc1

bond	radicals formed	bond dissociation enthalpy (kJ/mol)
C-H	C=CCPc1[c]cncc1 + [H]	471
C-H	[CH]=CCPc1ccncc1 + [H]	467
C-H	C=[C]CPc1ccncc1 + [H]	452
C-H	C=CCPc1c[c]ncc1 + [H]	448
C-C	[CH]=C + [CH2]Pc1ccncc1	409
C-H	C=C[CH]Pc1ccncc1 + [H]	357
C-P	C=CC[PH] + [c]1ccncc1	354
P-H	C=CC[P]c1ccncc1 + [H]	329
C-P	[CH2]C=C + [PH]c1ccncc1	230